**Computed reaction thermochemistry (gas phase, 298.15 K, ±0.03 eV)**

| reaction | type | heat of reaction (eV) | Gibbs energy of reaction (eV) | log10 K |
| --- | --- | --- | --- | --- |
| C#CCNC(=O)OCF + chlorine (ClCl) -> C#CCNC(=O)OC(F)Cl + hydrogen chloride (Cl) | chlorination of a saturated carbon | -1.238 | -1.200 | 20.3 |
| C#CCNC(=O)OCF + chlorine (ClCl) -> C#CC(Cl)NC(=O)OCF + hydrogen chloride (Cl) | chlorination of a saturated carbon | -1.194 | -1.150 | 19.4 |
| C#CCNC(=O)OCF + hydrogen ([H][H]) -> C=CCNC(=O)OCF | hydrogenation of the C#C bond to C=C | -1.855 | -1.460 | 24.7 |
| C#CCNC(=O)OCF + water (O) -> aminomethylacetylene (C#CCN) + O=C(O)OCF | hydrolysis of the C(=O)-N bond | 0.335 | 0.304 | -5.1 |
| C#CCNC(=O)OCF + methane (C) -> acetylene (C#C) + CCNC(=O)OCF | exchange of groups with methane | 0.140 | 0.147 | -2.5 |
| C#CCNC(=O)OCF + water (O) -> C#CCNC(=O)O + OCF | hydrolysis of the C(=O)-O bond | 0.006 | -0.049 | 0.8 |
| C#CCNC(=O)OCF + methane (C) -> propyne (C#CC) + CNC(=O)OCF | exchange of groups with methane | 0.014 | -0.055 | 0.9 |
| CC(C)c1cc([N+](=O)[O-])on1 + nitric acid (O[N+](=O)[O-]) -> CC(C)c1noc([N+](=O)[O-])c1[N+](=O)[O-] + water (O) | nitration of the aromatic ring with nitric acid | -0.675 | -0.604 | 10.2 |
| CC(C)c1cc([N+](=O)[O-])on1 + chlorine (ClCl) -> CC(CCl)c1cc([N+](=O)[O-])on1 + hydrogen chloride (Cl) | chlorination of a saturated carbon | -1.198 | -1.164 | 19.7 |
| CC(C)c1cc([N+](=O)[O-])on1 + methane (C) -> ethane (CC) + CCc1cc([N+](=O)[O-])on1 | exchange of groups with methane | 0.186 | 0.137 | -2.3 |
| CC(C)c1cc([N+](=O)[O-])on1 + 3 hydrogen ([H][H]) -> CC(C)c1cc(N)on1 + 2 water (O) | reduction of the nitro group with hydrogen | -5.233 | -5.093 | 86.1 |
| CC(C)c1cc([N+](=O)[O-])on1 + chlorine (ClCl) -> CC(C)c1noc([N+](=O)[O-])c1Cl + hydrogen chloride (Cl) | chlorination of the aromatic ring | -0.958 | -0.924 | 15.6 |
| CC(C)c1cc([N+](=O)[O-])on1 + chlorine (ClCl) -> CC(C)(Cl)c1cc([N+](=O)[O-])on1 + hydrogen chloride (Cl) | chlorination of a saturated carbon | -1.293 | -1.246 | 21.1 |